Conformers, calculated (gas phase, atoms numbered as in the SMILES, hydrogens last, from a machine-learned potential, ±0.004 eV)

**N#Cc1ccc(CC(=O)SCCF)cc1**

conformer: shape | energy above the lowest (eV)
- 1: C5-C6-C7-C8 107°; C6-C7-C8-O9 78°; C7-C8-S10-C11 176°; C8-S10-C11-C12 -79°; S10-C11-C12-F13 -65° | 0.000
- 2: C5-C6-C7-C8 -79°; C6-C7-C8-O9 73°; C7-C8-S10-C11 174°; C8-S10-C11-C12 -81°; S10-C11-C12-F13 -65° | 0.000
- 3: C5-C6-C7-C8 69°; C6-C7-C8-O9 -79°; C7-C8-S10-C11 -175°; C8-S10-C11-C12 80°; S10-C11-C12-F13 178° | 0.001
- 4: C5-C6-C7-C8 107°; C6-C7-C8-O9 75°; C7-C8-S10-C11 177°; C8-S10-C11-C12 81°; S10-C11-C12-F13 64° | 0.003
- 5: C5-C6-C7-C8 -73°; C6-C7-C8-O9 80°; C7-C8-S10-C11 175°; C8-S10-C11-C12 83°; S10-C11-C12-F13 178° | 0.007

**N#Cc1ccc(CC(=O)SCCN)cc1**

- 1: C5-C6-C7-C8 -72°; C6-C7-C8-O9 78°; C7-C8-S10-C11 175°; C8-S10-C11-C12 98°; S10-C11-C12-N13 -60° | 0.000
- 2: C5-C6-C7-C8 -101°; C6-C7-C8-O9 -77°; C7-C8-S10-C11 -174°; C8-S10-C11-C12 81°; S10-C11-C12-N13 61° | 0.003
- 3: C5-C6-C7-C8 110°; C6-C7-C8-O9 80°; C7-C8-S10-C11 175°; C8-S10-C11-C12 -79°; S10-C11-C12-N13 178° | 0.007
- 4: C5-C6-C7-C8 -97°; C6-C7-C8-O9 -81°; C7-C8-S10-C11 -170°; C8-S10-C11-C12 90°; S10-C11-C12-N13 -57° | 0.011
- 5: C5-C6-C7-C8 106°; C6-C7-C8-O9 80°; C7-C8-S10-C11 176°; C8-S10-C11-C12 82°; S10-C11-C12-N13 -178° | 0.011